## Geometry and vibrations (computed, gas phase, Å, at the energy minimum)

### COC(=O)[C@]1(F)c2nncnc2[C@]1(NN)OC, C8H10FN5O3

27
COC(=O)[C@]1(F)c2nncnc2[C@]1(NN)OC
C 0.8093 -0.1120 3.4470
O 0.8140 0.3662 2.0937
C 1.4516 -0.4268 1.2353
O 2.0498 -1.4270 1.5136
C 1.2981 0.0788 -0.1906
F 2.3934 -0.2815 -0.9057
C 0.8199 1.5036 -0.3930
N 1.2088 2.7430 -0.2089
N 0.2670 3.6454 -0.5555
C -0.9167 3.2379 -1.0203
N -1.3580 1.9739 -1.2405
C -0.4102 1.1313 -0.9075
C -0.0941 -0.3624 -0.8616
N 0.0874 -0.9097 -2.1598
N 0.4984 -2.2711 -2.1755
O -0.8307 -1.1319 0.0471
C -2.1935 -1.2948 -0.3343
H 1.8277 -0.2230 3.8074
H 0.3002 -1.0708 3.4958
H 0.2768 0.6397 4.0165
H -1.6033 4.0385 -1.2536
H -0.7405 -0.8026 -2.7280
H 1.5090 -2.2723 -2.1383
H 0.1661 -2.7362 -1.3360
H -2.6724 -0.3266 -0.4895
H -2.6781 -1.8156 0.4846
H -2.2797 -1.8941 -1.2423

Vibrational wavenumbers, cm⁻¹: 43, 60, 82, 84, 96, 120, 144, 148, 171, 185, 215, 245, 272, 289, 307, 317, 328, 352, 382, 390, 402, 448, 525, 607, 651, 689, 717, 738, 776, 813, 839, 905, 938, 953, 967, 990, 998, 1045, 1067, 1132, 1162, 1177, 1185, 1189, 1197, 1204, 1226, 1243, 1253, 1294, 1325, 1343, 1387, 1429, 1478, 1482, 1486, 1497, 1506, 1507, 1520, 1601, 1638, 1695, 1822, 3025, 3070, 3096, 3156, 3160, 3189, 3213, 3463, 3552, 3569
Zero-point energy: 125.5 kcal/mol
Entropy at 298.15 K (vibrations below 60 cm^-1 counted as 60): 536.2 J/(mol K)
Rotational constants (GHz): 0.580, 0.492, 0.386

### COC(=O)[C@]1(N(C#N)[C@@H]2CCCCCO2)CC[C@H]1C, C14H22N2O3

41
COC(=O)[C@]1(N(C#N)[C@@H]2CCCCCO2)CC[C@H]1C
C -2.3232 0.6655 2.6448
O -1.2156 0.8606 1.7596
C -0.1077 0.1935 2.0982
O -0.0178 -0.5113 3.0703
C 1.0480 0.5301 1.1634
N 0.6513 0.6143 -0.2386
C -0.0480 1.6901 -0.6232
N -0.6076 2.6373 -0.9998
C 0.3707 -0.6690 -0.8936
C 0.2165 -0.4795 -2.3947
C -0.3511 -1.7097 -3.1019
C -1.8782 -1.7468 -3.0945
C -2.5079 -1.9662 -1.7241
C -2.0053 -1.0243 -0.6468
O -0.6722 -1.3686 -0.2634
C 2.2692 -0.3576 1.4653
C 2.7524 0.7144 2.4656
C 1.8325 1.7445 1.7658
C 2.5759 2.5854 0.7447
H -3.1362 1.2448 2.2228
H -2.0738 1.0190 3.6420
H -2.5819 -0.3892 2.6970
H 1.2452 -1.2868 -0.6944
H -0.4180 0.3835 -2.6059
H 1.2063 -0.2327 -2.7803
H -0.0142 -1.6931 -4.1389
H 0.0518 -2.6217 -2.6539
H -2.2214 -2.5334 -3.7685
H -2.2429 -0.8023 -3.5090
H -3.5918 -1.8543 -1.8041
H -2.3148 -2.9851 -1.3815
H -2.6058 -1.1327 0.2552
H -2.0646 0.0226 -0.9554
H 2.9172 -0.4132 0.5927
H 2.0565 -1.3505 1.8490
H 2.4332 0.4861 3.4782
H 3.8137 0.9523 2.4553
H 1.2322 2.3798 2.4163
H 3.1675 1.9602 0.0758
H 3.2576 3.2547 1.2692
H 1.9021 3.1894 0.1408

Vibrational wavenumbers, cm⁻¹: 39, 53, 65, 80, 101, 106, 127, 136, 146, 162, 185, 196, 210, 248, 256, 265, 288, 318, 332, 341, 360, 379, 396, 434, 476, 487, 508, 512, 564, 613, 692, 738, 750, 759, 795, 816, 835, 854, 871, 877, 906, 913, 949, 965, 976, 998, 1018, 1026, 1042, 1052, 1069, 1075, 1109, 1124, 1146, 1155, 1163, 1185, 1198, 1200, 1212, 1223, 1234, 1243, 1263, 1268, 1282, 1292, 1300, 1304, 1327, 1332, 1362, 1371, 1388, 1392, 1406, 1411, 1420, 1423, 1428, 1473, 1477, 1478, 1492, 1495, 1495, 1497, 1500, 1502, 1508, 1514, 1520, 1789, 2267, 3021, 3032, 3034, 3040, 3041, 3048, 3062, 3072, 3075, 3079, 3082, 3084, 3085, 3086, 3100, 3104, 3113, 3133, 3144, 3144, 3158, 3180
Zero-point energy: 222.2 kcal/mol
Entropy at 298.15 K (vibrations below 60 cm^-1 counted as 60): 584.1 J/(mol K)
Rotational constants (GHz): 0.596, 0.307, 0.268

### COC(=O)[C@]1(N(C#N)[C@@H]2CCCCCO2)CC[C@@H]1C, C14H22N2O3

41
COC(=O)[C@]1(N(C#N)[C@@H]2CCCCCO2)CC[C@@H]1C
C 1.6756 2.4837 -1.4970
O 1.3580 1.4706 -0.5376
C 0.4958 1.8547 0.4089
O 0.0281 2.9619 0.4863
C 0.2761 0.7544 1.4359
N 0.1521 -0.5730 0.8454
C 1.2876 -1.2046 0.5294
N 2.2709 -1.7831 0.3022
C -1.0657 -0.8425 0.0770
C -1.1999 -2.3338 -0.1957
C -2.2594 -2.6637 -1.2463
C -1.7189 -2.5936 -2.6735
C -1.3668 -1.1921 -3.1574
C -0.4659 -0.4132 -2.2181
O -1.1865 -0.0140 -1.0506
C -0.8122 1.1358 2.4581
C 0.2945 1.7027 3.3722
C 1.3314 0.8774 2.5802
C 2.6959 1.4656 2.3015
H 2.1355 3.3373 -1.0055
H 2.3678 2.0201 -2.1904
H 0.7736 2.8121 -2.0081
H -1.8832 -0.5143 0.7188
H -0.2397 -2.7486 -0.5094
H -1.4390 -2.8048 0.7583
H -2.6168 -3.6777 -1.0646
H -3.1206 -2.0001 -1.1352
H -2.4505 -3.0271 -3.3572
H -0.8284 -3.2266 -2.7304
H -0.8757 -1.2603 -4.1310
H -2.2767 -0.6044 -3.2969
H 0.4319 -0.9753 -1.9489
H -0.1403 0.5109 -2.6932
H -1.2554 0.2335 2.8754
H -1.5803 1.8202 2.1119
H 0.2162 1.5039 4.4375
H 0.4316 2.7695 3.2064
H 1.4258 -0.1178 3.0182
H 3.2548 1.5520 3.2333
H 2.6120 2.4653 1.8726
H 3.2664 0.8390 1.6173

Vibrational wavenumbers, cm⁻¹: 38, 56, 67, 80, 87, 103, 119, 125, 147, 165, 183, 205, 209, 223, 254, 255, 284, 314, 333, 339, 361, 376, 416, 434, 479, 486, 508, 513, 561, 595, 645, 732, 756, 760, 788, 806, 835, 853, 869, 878, 909, 913, 948, 959, 976, 998, 1019, 1022, 1044, 1055, 1074, 1102, 1123, 1138, 1152, 1157, 1170, 1184, 1184, 1206, 1215, 1223, 1235, 1245, 1265, 1268, 1273, 1289, 1299, 1304, 1331, 1340, 1364, 1383, 1391, 1393, 1406, 1412, 1420, 1422, 1430, 1473, 1477, 1478, 1491, 1495, 1496, 1500, 1501, 1503, 1506, 1508, 1520, 1789, 2267, 3021, 3032, 3033, 3035, 3040, 3047, 3061, 3062, 3072, 3078, 3079, 3079, 3082, 3086, 3097, 3103, 3107, 3123, 3138, 3142, 3156, 3178
Zero-point energy: 222.1 kcal/mol
Entropy at 298.15 K (vibrations below 60 cm^-1 counted as 60): 587.3 J/(mol K)
Rotational constants (GHz): 0.646, 0.292, 0.266

### COC(=O)[C@]1(N(C)C)C[C@H](O)CC[C@@H]1[N+](=O)[O-], C10H18N2O5

35
COC(=O)[C@]1(N(C)C)C[C@H](O)CC[C@@H]1[N+](=O)[O-]
C 2.8162 2.0584 1.5441
O 1.5845 1.6346 0.9451
C 1.4836 0.3102 0.7585
O 2.3141 -0.4807 1.1243
C 0.1421 -0.0893 0.1368
N -0.8277 -0.3799 1.2217
C -0.6212 -1.6641 1.8890
C -0.9151 0.6554 2.2495
C 0.3603 -1.3328 -0.7345
C -0.8982 -1.7719 -1.4680
O -0.6501 -2.9442 -2.2280
C -1.4297 -0.6381 -2.3285
C -1.7131 0.5877 -1.4707
C -0.4815 1.0460 -0.6968
N 0.4900 1.6590 -1.6830
O 1.5648 1.1177 -1.8954
O 0.1118 2.6841 -2.2249
H 3.6528 1.7607 0.9177
H 2.7503 3.1379 1.6115
H 2.9285 1.6139 2.5295
H -1.3602 -1.7397 2.6841
H -0.7843 -2.4937 1.2084
H 0.3767 -1.7588 2.3332
H -1.0506 1.6419 1.8172
H -0.0293 0.6880 2.8982
H -1.7812 0.4396 2.8719
H 0.7603 -2.1434 -0.1330
H 1.1232 -1.0878 -1.4735
H -1.6702 -2.0602 -0.7534
H 0.0631 -2.7544 -2.8430
H -0.6886 -0.3992 -3.0993
H -2.3358 -0.9595 -2.8406
H -2.4738 0.3485 -0.7280
H -2.0754 1.4207 -2.0696
H -0.7363 1.8932 -0.0705

Vibrational wavenumbers, cm⁻¹: 28, 71, 84, 94, 104, 107, 147, 160, 178, 190, 228, 252, 254, 264, 277, 300, 317, 342, 351, 382, 390, 402, 419, 445, 470, 510, 532, 617, 670, 711, 760, 793, 814, 832, 868, 897, 937, 950, 964, 998, 1026, 1053, 1069, 1083, 1094, 1122, 1142, 1143, 1176, 1185, 1190, 1197, 1212, 1223, 1250, 1275, 1293, 1300, 1310, 1320, 1354, 1364, 1386, 1399, 1405, 1410, 1431, 1453, 1477, 1482, 1485, 1492, 1496, 1496, 1504, 1507, 1513, 1526, 1533, 1606, 1789, 2971, 2996, 3015, 3066, 3069, 3072, 3087, 3094, 3101, 3102, 3126, 3142, 3145, 3150, 3152, 3162, 3182, 3818
Zero-point energy: 184.9 kcal/mol
Entropy at 298.15 K (vibrations below 60 cm^-1 counted as 60): 550.1 J/(mol K)
Rotational constants (GHz): 0.600, 0.467, 0.362

### COC(=O)[C@]1(N(C)C)C[C@]2(O)S[C@@H]2S1, C8H13NO3S2

27
COC(=O)[C@]1(N(C)C)C[C@]2(O)S[C@@H]2S1
C -1.8112 2.5270 1.1070
O -1.2780 1.1981 1.0569
C -0.4424 0.9835 0.0413
O -0.1017 1.8382 -0.7398
C 0.1772 -0.4268 0.0338
N 1.4364 -0.4225 0.7785
C 1.2844 -0.0995 2.1912
C 2.4667 0.4253 0.1863
C 0.3971 -0.8798 -1.4115
C -0.8512 -1.5573 -1.9059
O -0.6214 -2.2914 -3.0516
S -2.4464 -0.6781 -1.7412
C -1.6735 -2.0544 -0.7858
S -0.9310 -1.6962 0.7817
H -2.3417 2.7468 0.1843
H -1.0121 3.2514 1.2417
H -2.4877 2.5350 1.9535
H 2.2378 -0.2836 2.6831
H 0.5345 -0.7419 2.6485
H 0.9992 0.9454 2.3690
H 3.3904 0.2517 0.7354
H 2.2251 1.4937 0.2335
H 2.6326 0.1565 -0.8530
H 1.1893 -1.6307 -1.4119
H 0.6765 -0.0442 -2.0475
H -1.4739 -2.5367 -3.4232
H -2.1751 -3.0094 -0.8542

Vibrational wavenumbers, cm⁻¹: 47, 74, 92, 113, 124, 166, 189, 212, 222, 250, 254, 261, 285, 313, 342, 362, 371, 386, 401, 421, 437, 503, 518, 597, 611, 633, 740, 782, 790, 868, 885, 926, 985, 1010, 1042, 1072, 1074, 1119, 1133, 1145, 1178, 1183, 1191, 1215, 1236, 1257, 1284, 1305, 1309, 1370, 1396, 1451, 1473, 1476, 1484, 1488, 1496, 1503, 1505, 1509, 1522, 1767, 2978, 2992, 3063, 3064, 3086, 3094, 3131, 3142, 3147, 3148, 3181, 3187, 3812
Zero-point energy: 133.5 kcal/mol
Entropy at 298.15 K (vibrations below 60 cm^-1 counted as 60): 506.3 J/(mol K)
Rotational constants (GHz): 0.783, 0.513, 0.436

### COC(=O)[C@]1(N(C)C)CCCC[C@H]1OC(F)(F)F, C11H18F3NO3

36
COC(=O)[C@]1(N(C)C)CCCC[C@H]1OC(F)(F)F
C -0.5583 -2.7674 -2.4147
O -0.0599 -1.5976 -1.7547
C -0.9578 -0.9707 -0.9783
O -2.1084 -1.3124 -0.8930
C -0.3252 0.2204 -0.2436
N -1.2612 0.9259 0.6210
C -2.3274 1.6255 -0.0865
C -1.8041 0.1726 1.7493
C 0.2561 1.2004 -1.2923
C 0.9385 2.3830 -0.6137
C 2.0578 1.9101 0.3096
C 1.5736 0.8458 1.2951
C 0.9189 -0.2799 0.5203
O 0.5534 -1.3872 1.3866
C 1.4155 -2.4054 1.4337
F 1.5296 -3.0502 0.2655
F 0.9866 -3.2708 2.3365
F 2.6559 -2.0268 1.7724
H 0.2844 -3.1750 -2.9605
H -1.3673 -2.5030 -3.0905
H -0.9228 -3.4811 -1.6809
H -1.9204 2.3934 -0.7403
H -2.9436 2.1284 0.6563
H -2.9706 0.9611 -0.6719
H -2.4475 0.8467 2.3121
H -1.0091 -0.1568 2.4089
H -2.3920 -0.6978 1.4461
H -0.5299 1.5307 -1.9692
H 0.9763 0.6520 -1.9000
H 0.2037 2.9453 -0.0375
H 1.3420 3.0517 -1.3753
H 2.8656 1.4876 -0.2954
H 2.4810 2.7524 0.8566
H 0.8485 1.2705 1.9880
H 2.4095 0.4483 1.8679
H 1.6087 -0.6700 -0.2275

Vibrational wavenumbers, cm⁻¹: 26, 46, 64, 79, 111, 120, 133, 150, 157, 179, 182, 197, 214, 231, 269, 281, 322, 326, 352, 386, 393, 416, 454, 463, 472, 524, 543, 570, 628, 636, 666, 709, 748, 796, 815, 855, 870, 910, 918, 953, 977, 1010, 1037, 1061, 1075, 1084, 1087, 1101, 1118, 1127, 1174, 1178, 1183, 1185, 1190, 1220, 1246, 1255, 1271, 1284, 1285, 1311, 1318, 1338, 1350, 1371, 1379, 1392, 1399, 1443, 1447, 1477, 1480, 1484, 1490, 1495, 1495, 1503, 1506, 1507, 1521, 1528, 1539, 1792, 3012, 3022, 3025, 3050, 3064, 3066, 3071, 3087, 3089, 3094, 3100, 3101, 3111, 3127, 3128, 3149, 3162, 3181
Zero-point energy: 186.6 kcal/mol
Entropy at 298.15 K (vibrations below 60 cm^-1 counted as 60): 568.9 J/(mol K)
Rotational constants (GHz): 0.529, 0.381, 0.313